**Isomers of C10H11N5O2, computed (gas phase, 298.15 K, ±0.03 eV)**

| isomer | ΔH relative to the lowest isomer listed (eV) |
| --- | --- |
| O=Cc1nnccc1Cc1[nH]nnc1CCO | 0.597 |
| CNCc1ccccc1OC(=O)n1cnnn1 | 0.000 |